Bonds broken and formed, calculated (isolated molecules, 298.15 K, bond dissociation enthalpies in kJ/mol, ±2 kJ/mol)

CCC1CCCC(Cl)N1 + CCl (chloromethane) -> C (methane) + CC(Cl)C1CCCC(Cl)N1; broken H-C in CCC1CCCC(Cl)N1 414, C-Cl in CCl (chloromethane) 350; formed H-C in C (methane) 438, C-Cl in CC(Cl)C1CCCC(Cl)N1 358; ΔH 764 - 796 = -32 kJ/mol

N#CCNS(=O)(=O)CC(=O)O + S (hydrogen sulfide) -> O=C(O)CS(=O)(=O)NCS + C#N (hydrogen cyanide); broken C-C in N#CCNS(=O)(=O)CC(=O)O 471, S-H in S (hydrogen sulfide) 380; formed C-S in O=C(O)CS(=O)(=O)NCS 288, C-H in C#N (hydrogen cyanide) 528; ΔH 851 - 816 = 35 kJ/mol

CC#Cc1cccc(CC(N)=O)c1 + F (hydrogen fluoride) -> NC(=O)CF + CC#Cc1ccccc1 (propynylbenzene); broken C-C in CC#Cc1cccc(CC(N)=O)c1 419, F-H in F (hydrogen fluoride) 570; formed C-F in NC(=O)CF 455, C-H in CC#Cc1ccccc1 (propynylbenzene) 471; ΔH 989 - 926 = 63 kJ/mol